Conformers, computed (gas phase, atoms numbered as in the SMILES, hydrogens last, ±0.004 eV)

C[C@]1(N)CC[C@@]2(C)[C@@H](CCCC2(N)N)S1

conformer	shape	ΔE (eV)
1	C1-C2-N3-H19 58°; C11-C12-N13-H35 -61°; C11-C12-N14-H37 -57°; C1 on C2 axial; N3 on C2 equatorial; C7 on C6 axial; C12 on C6 equatorial; C9 on C8 equatorial; C5 on C6 equatorial; C7 on C6 axial; S15 on C8 equatorial; N13 on C12 equatorial; N14 on C12 axial	0.000
2	C1-C2-N3-H19 58°; C11-C12-N13-H35 179°; C11-C12-N14-H37 52°; C1 on C2 axial; N3 on C2 equatorial; C7 on C6 axial; C12 on C6 equatorial; C9 on C8 equatorial; C5 on C6 equatorial; C7 on C6 axial; S15 on C8 equatorial; N13 on C12 equatorial; N14 on C12 axial	0.024
3	C1-C2-N3-H19 -173°; C11-C12-N13-H35 -60°; C11-C12-N14-H37 -56°; C1 on C2 axial; N3 on C2 equatorial; C7 on C6 axial; C12 on C6 equatorial; C9 on C8 equatorial; C5 on C6 equatorial; C7 on C6 axial; S15 on C8 equatorial; N13 on C12 equatorial; N14 on C12 axial	0.110
4	C1-C2-N3-H19 -65°; C11-C12-N13-H35 60°; C11-C12-N14-H37 -45°; C1 on C2 axial; N3 on C2 equatorial; C7 on C6 axial; C12 on C6 equatorial; C9 on C8 equatorial; C5 on C6 equatorial; C7 on C6 axial; S15 on C8 equatorial; N13 on C12 equatorial; N14 on C12 axial	0.120
5	C1-C2-N3-H19 51°; C11-C12-N13-H35 53°; C11-C12-N14-H37 -180°; C1 on C2 axial; N3 on C2 equatorial; C7 on C6 axial; C12 on C6 equatorial; C9 on C8 equatorial; C5 on C6 equatorial; C7 on C6 axial; S15 on C8 equatorial; N13 on C12 axial; N14 on C12 equatorial	0.163

C[C@@]1(N)CC[C@@]2(C)[C@H](CCCC2(N)N)S1

conformer	shape	ΔE (eV)
1	C1-C2-N3-H19 -179°; C11-C12-N13-H35 49°; C11-C12-N14-H37 -57°	0.000
2	C1-C2-N3-H19 48°; C11-C12-N13-H35 -47°; C11-C12-N14-H37 80°	0.088
3	C1-C2-N3-H19 -172°; C11-C12-N13-H35 -69°; C11-C12-N14-H37 -178°	0.143
4	C1-C2-N3-H19 -177°; C11-C12-N13-H35 160°; C11-C12-N14-H37 -61°	0.199